Conformers (computed, isolated molecules, atoms numbered as in the SMILES, hydrogens last, ±0.4 kJ/mol):

C[Si](C)(C)N[C@@H](CO)C(=O)O:

conformer: shape, ΔE (kJ/mol)
1: C1-Si2-N5-C6 -55°; Si2-N5-C6-C7 102°; N5-C6-C7-O8 -171°; C6-C7-O8-H25 -53°; N5-C6-C9-O10 -165°; hydrogen bond O8-H···O10 1.99 Å, 0.0
2: C1-Si2-N5-C6 -179°; Si2-N5-C6-C7 100°; N5-C6-C7-O8 57°; C6-C7-O8-H25 -49°; N5-C6-C9-O10 -1°; hydrogen bond N5-H···O10 2.16 Å, 1.3
3: C1-Si2-N5-C6 177°; Si2-N5-C6-C7 150°; N5-C6-C7-O8 -55°; C6-C7-O8-H25 43°; N5-C6-C9-O10 151°, 6.5
4: C1-Si2-N5-C6 -49°; Si2-N5-C6-C7 -45°; N5-C6-C7-O8 -169°; C6-C7-O8-H25 -58°; N5-C6-C9-O10 -156°; hydrogen bond O8-H···O10 2.02 Å, 6.9

C[Si](C)(C)N[C@@H](Cc1ccccc1)C(=O)O:

1: C1-Si2-N5-C6 -174°; Si2-N5-C6-C7 105°; N5-C6-C7-C8 54°; C6-C7-C8-C9 81°; N5-C6-C14-O15 -173°, 0.0
2: C1-Si2-N5-C6 55°; Si2-N5-C6-C7 145°; N5-C6-C7-C8 63°; C6-C7-C8-C9 -87°; N5-C6-C14-O15 170°, 9.8